# Computed reaction enthalpies from bond strengths (isolated molecules, 298.15 K, bond dissociation enthalpies in kJ/mol, from a machine-learned potential, ±2 kJ/mol)

NCc1csc(C(N)=O)n1 + CCl (chloromethane) → Cc1nc(CN)cs1 + NC(=O)Cl
Broken: C-C in NCc1csc(C(N)=O)n1 428.8, C-Cl in CCl (chloromethane) 349.7
Formed: C-C in Cc1nc(CN)cs1 436.3, C-Cl in NC(=O)Cl 353.2
ΔH = 778.5 - 789.5 = -11.0 kJ/mol